Computed positions (Å), relaxed positions (Å), forces (eV/Å, ±0.009) and work on the way back, half of force times distance (eV), distorted molecules. Atoms in the order of the SMILES, hydrogens last

# C#C/C=C\CO

atom x y z x0 y0 z0 Fx Fy Fz work
C1 2.414 1.014 -0.334 2.536 0.828 -0.203 25.109 -0.265 1.874 1.679
C2 1.345 0.937 -0.361 1.345 0.991 -0.313 -23.972 -0.388 -0.906 -0.032
C3 -0.298 1.142 -0.425 -0.055 1.231 -0.445 16.031 12.584 -2.621 2.534
C4 -1.017 0.269 -0.186 -0.997 0.285 -0.308 -8.184 -8.694 0.991 -0.212
C5 -0.826 -1.089 0.000 -0.729 -1.146 0.020 6.520 -2.741 2.752 0.422
O6 -1.431 -1.517 1.150 -1.433 -1.553 1.186 -1.755 -2.044 0.285 0.044
H7 3.648 0.781 -0.096 3.583 0.677 -0.109 -4.530 1.191 -1.121 0.093
H8 -0.401 2.236 -0.621 -0.347 2.247 -0.674 -0.767 -1.306 0.118 -0.031
H9 -1.951 0.554 -0.358 -2.038 0.567 -0.416 -4.580 0.711 -0.030 0.205
H10 0.519 -1.314 0.046 0.344 -1.318 0.122 -3.466 0.805 0.075 0.305
H11 -1.015 -1.801 -0.726 -1.099 -1.788 -0.779 -1.178 -0.753 -1.766 0.091
H12 -1.207 -1.127 1.974 -1.112 -1.022 1.918 0.772 0.898 0.349 0.074

Sum of the work: 5.171 eV. Energy above the relaxed shape: 5.479 eV

# CO[C@@](O)(Cc1ccncc1)c1ccc(F)cc1

atom x y z x0 y0 z0 Fx Fy Fz work
C1 -1.481 -0.654 -2.150 -1.488 -0.648 -2.063 -5.051 4.590 6.919 0.332
O2 -0.429 -0.621 -1.251 -0.271 -0.657 -1.329 3.563 -2.116 -1.777 0.389
C3 -0.174 0.098 -0.082 -0.316 0.053 -0.113 -16.284 2.641 -6.331 1.195
O4 -1.429 -0.234 0.696 -1.368 -0.393 0.703 3.717 -5.675 2.836 0.574
C5 0.927 -0.271 0.406 1.049 -0.203 0.552 12.950 2.047 7.926 1.438
C6 1.212 -1.566 0.908 1.225 -1.637 0.953 -2.444 -3.195 2.943 0.164
C7 1.534 -2.593 0.124 1.659 -2.606 0.051 3.433 -1.507 -2.852 0.328
C8 1.836 -3.908 0.571 1.756 -3.926 0.467 -0.790 -0.499 -4.477 0.269
N9 1.391 -4.418 1.639 1.449 -4.346 1.700 -0.713 0.769 5.811 0.184
C10 0.958 -3.467 2.672 1.036 -3.416 2.560 4.132 8.322 -19.836 1.484
C11 0.823 -2.043 2.191 0.910 -2.067 2.240 -0.760 -0.739 5.497 0.110
C12 -0.534 1.512 -0.309 -0.515 1.539 -0.341 3.355 2.522 -3.190 0.117
C13 0.191 2.241 -1.390 0.161 2.159 -1.390 -0.407 -5.683 2.398 0.239
C14 0.027 3.525 -1.552 0.033 3.525 -1.609 -0.266 3.932 -2.409 0.068
C15 -0.899 4.311 -0.853 -0.779 4.255 -0.760 1.376 -1.779 1.771 0.215
F16 -0.975 5.630 -1.043 -0.912 5.575 -0.968 -0.160 -0.293 -0.133 -0.002
C17 -1.399 3.680 0.260 -1.460 3.672 0.292 -1.931 0.495 -0.495 0.049
C18 -1.345 2.267 0.434 -1.322 2.303 0.498 -1.160 0.880 2.980 0.098
H19 -2.442 -1.116 -1.493 -2.274 -1.173 -1.525 2.249 0.896 -2.420 0.202
H20 -1.765 0.452 -2.358 -1.817 0.371 -2.273 0.026 -1.668 -0.030 0.066
H21 -1.225 -1.080 -2.996 -1.276 -1.160 -2.997 1.265 -2.582 -3.731 0.073
H22 -1.031 -1.300 1.098 -1.166 -1.298 0.963 -2.418 4.405 -1.500 0.269
H23 1.907 0.026 -0.031 1.820 0.098 -0.156 -1.101 0.265 -0.975 0.118
H24 1.014 0.515 1.311 1.115 0.444 1.426 -0.031 -1.764 -1.114 -0.003
H25 1.882 -2.406 -0.899 1.906 -2.335 -0.966 -0.453 0.092 0.254 -0.011
H26 2.158 -4.680 -0.256 2.093 -4.690 -0.221 -0.328 1.623 1.651 0.031
H27 0.778 -3.822 3.428 0.792 -3.763 3.557 -3.704 -6.078 14.302 0.717
H28 0.408 -1.264 3.079 0.576 -1.361 2.990 1.236 -1.993 -2.657 0.319
H29 0.847 1.555 -1.954 0.778 1.565 -2.050 -0.165 1.057 -0.035 0.013
H30 0.543 4.038 -2.335 0.543 4.020 -2.422 0.456 0.176 -0.507 0.020
H31 -2.038 4.286 0.875 -2.086 4.280 0.927 -0.186 -0.068 0.537 0.019
H32 -1.850 1.794 1.335 -1.851 1.823 1.307 0.594 0.926 -1.353 0.032

Sum of the work: 9.118 eV. Energy above the relaxed shape: 8.831 eV

# C#CC/N=C\C=C/OC(F)(F)F

atom x y z x0 y0 z0 Fx Fy Fz work
C1 -1.467 2.438 -2.469 -1.308 2.532 -2.376 22.299 5.532 21.117 3.015
C2 -0.533 2.645 -1.406 -0.565 2.656 -1.435 -11.042 -2.360 -12.289 0.342
C3 0.247 2.682 -0.310 0.325 2.783 -0.280 7.114 5.692 -0.320 0.560
N4 -0.070 2.198 0.877 -0.196 2.101 0.909 -3.895 -8.195 4.935 0.722
C5 -0.274 0.819 0.929 -0.164 0.822 0.926 4.578 5.323 -6.766 0.270
C6 0.367 -0.133 -0.253 0.316 -0.067 -0.129 -3.437 2.083 5.766 0.514
C7 0.386 -1.413 -0.062 0.376 -1.393 0.009 0.838 -2.157 -0.809 -0.054
O8 -0.076 -2.028 1.076 -0.019 -1.994 1.184 1.743 6.413 1.322 0.230
C9 0.299 -3.198 1.252 0.127 -3.337 1.232 -7.250 -8.531 0.179 1.215
F10 -0.616 -3.848 0.364 -0.576 -3.949 0.278 0.760 -1.008 -2.248 0.163
F11 -0.278 -3.755 2.332 -0.301 -3.748 2.405 0.815 1.693 2.504 0.088
F12 1.370 -3.859 1.125 1.397 -3.706 1.080 3.605 1.339 -0.883 0.171
H13 -2.094 2.264 -2.982 -1.968 2.432 -3.201 -14.424 -3.818 -12.175 0.104
H14 1.309 2.351 -0.575 1.319 2.412 -0.546 -0.861 0.245 -0.025 0.003
H15 0.464 3.836 -0.029 0.433 3.836 -0.031 -0.333 -1.866 -1.218 0.006
H16 -0.570 0.440 1.779 -0.539 0.346 1.826 -1.450 -2.104 4.219 0.176
H17 0.566 0.274 -1.142 0.621 0.332 -1.083 0.987 1.426 -3.132 -0.024
H18 0.777 -2.143 -0.763 0.720 -2.059 -0.769 -0.046 0.290 -0.176 0.014

Sum of the work: 7.513 eV. Energy above the relaxed shape: 7.757 eV